Conformers of C[C@H](N)F, calculated (gas phase, atoms numbered as in the SMILES, hydrogens last, ±0.4 kJ/mol)

conformer,shape,energy above the lowest (kJ/mol)
1,C1-C2-N3-H9 -57°,0.0
2,C1-C2-N3-H9 135°,16.6